**Calculated bond strengths (isolated molecules, 298.15 K, from a machine-learned potential, ±2 kJ/mol)**

COC(=O)C(F)Cc1ccc(N)cc1:

bond: radicals formed, bond dissociation enthalpy (kJ/mol)
- C-O: [CH3] (methyl radical) + Nc1ccc(CC(F)C([O])=O)cc1, 373.9
- C-O: C[O] (methoxy radical) + Nc1ccc(CC(F)[C]=O)cc1, 418.8
- C-C: CO[C]=O + Nc1ccc(C[CH]F)cc1, 383.0
- C-F: COC(=O)[CH]Cc1ccc(N)cc1 + [F] (fluorine atom), 438.5
- C-C: COC(=O)[CH]F + [CH2]c1ccc(N)cc1, 306.9
- C-C: [CH2]C(F)C(=O)OC + Nc1cc[c]cc1, 443.2
- C-N: COC(=O)C(F)Cc1cc[c]cc1 + [NH2] (amino radical), 436.2
- C-H: [CH2]OC(=O)C(F)Cc1ccc(N)cc1 + [H] (hydrogen atom), 418.3
- C-H: COC(=O)[C](F)Cc1ccc(N)cc1 + [H] (hydrogen atom), 383.6
- C-H: COC(=O)C(F)[CH]c1ccc(N)cc1 + [H] (hydrogen atom), 373.0
- C-H: COC(=O)C(F)Cc1[c]cc(N)cc1 + [H] (hydrogen atom), 472.6
- C-H: COC(=O)C(F)Cc1c[c]c(N)cc1 + [H] (hydrogen atom), 473.5
- N-H: COC(=O)C(F)Cc1ccc([NH])cc1 + [H] (hydrogen atom), 379.7

C=CCN(C)C(=O)CCl:

- C-C: [CH]=C (vinyl radical) + [CH2]N(C)C(=O)CCl, 392.2
- C-N: [CH2]C=C (allyl radical) + C[N]C(=O)CCl, 317.4
- C-N: C=CC[N]C(=O)CCl + [CH3] (methyl radical), 377.2
- C-N: C=CC[N]C + O=[C]CCl, 383.5
- C-C: C=CCN(C)[C]=O + [CH2]Cl, 341.8
- C-Cl: [CH2]C(=O)N(C)CC=C + [Cl] (chlorine atom), 328.6
- C-H: [CH]=CCN(C)C(=O)CCl + [H] (hydrogen atom), 469.3
- C-H: C=[C]CN(C)C(=O)CCl + [H] (hydrogen atom), 456.1
- C-H: C=C[CH]N(C)C(=O)CCl + [H] (hydrogen atom), 347.7
- C-H: [CH2]N(CC=C)C(=O)CCl + [H] (hydrogen atom), 390.7
- C-H: C=CCN(C)C(=O)[CH]Cl + [H] (hydrogen atom), 394.9

C#CC=CO[Si](C)(C)C:

- C-C: [C]#C + [CH]=CO[Si](C)(C)C, 585.5
- C-O: [CH]=CC#C + C[Si](C)(C)[O], 474.8
- O-Si: C#CC=C[O] + C[Si](C)C, 391.9
- C-Si: C#CC=CO[Si](C)C + [CH3] (methyl radical), 396.1
- C-H: [C]#CC=CO[Si](C)(C)C + [H] (hydrogen atom), 522.4
- C-H: C#C[C]=CO[Si](C)(C)C + [H] (hydrogen atom), 428.7
- C-H: C#CC=[C]O[Si](C)(C)C + [H] (hydrogen atom), 447.5
- C-H: C#CC=CO[Si]([CH2])(C)C + [H] (hydrogen atom), 424.6

O=C(C=CCCO)OCC(F)F:

- C-C: O=[C]OCC(F)F + [CH]=CCCO, 451.2
- C-C: [CH]=CC(=O)OCC(F)F + [CH2]CO, 435.5
- C-C: [CH2]C=CC(=O)OCC(F)F + [CH2]O, 297.3
- C-O: [CH2]CC=CC(=O)OCC(F)F + [OH] (hydroxyl radical), 396.9
- C-O: O=[C]C=CCCO + [O]CC(F)F, 418.0
- C-O: [O]C(=O)C=CCCO + [CH2]C(F)F, 373.4
- C-C: [CH2]OC(=O)C=CCCO + F[CH]F, 386.3
- C-F: O=C(C=CCCO)OC[CH]F + [F] (fluorine atom), 503.1
- C-H: O=C([C]=CCCO)OCC(F)F + [H] (hydrogen atom), 473.9
- C-H: O=C(C=[C]CCO)OCC(F)F + [H] (hydrogen atom), 456.9
- C-H: O=C(C=C[CH]CO)OCC(F)F + [H] (hydrogen atom), 359.8
- C-H: O=C(C=CC[CH]O)OCC(F)F + [H] (hydrogen atom), 395.4
- O-H: [O]CCC=CC(=O)OCC(F)F + [H] (hydrogen atom), 443.0
- C-H: O=C(C=CCCO)O[CH]C(F)F + [H] (hydrogen atom), 416.0
- C-H: O=C(C=CCCO)OC[C](F)F + [H] (hydrogen atom), 430.0